**Effects of one substituent (calculated, gas phase, 298.15 K, ±2 kJ/mol)**

Addition of methanol to the carbonyl group with CO

substituent	molecule	product	reaction enthalpy (kJ/mol)
nitro	O=C(CC1CC1)C[N+](=O)[O-]	COC(O)(CC1CC1)C[N+](=O)[O-]	-58
azido	[N-]=[N+]=NCC(=O)CC1CC1	COC(O)(CN=[N+]=[N-])CC1CC1	-54
methylsulfonyl	CS(=O)(=O)CC(=O)CC1CC1	COC(O)(CC1CC1)CS(C)(=O)=O	-53
carboxy	O=C(O)CC(=O)CC1CC1	COC(O)(CC(=O)O)CC1CC1	-53
mercapto	O=C(CS)CC1CC1	COC(O)(CS)CC1CC1	-52
chloro	O=C(CCl)CC1CC1	COC(O)(CCl)CC1CC1	-48
cyano	N#CCC(=O)CC1CC1	COC(O)(CC#N)CC1CC1	-48
fluoro	O=C(CF)CC1CC1	COC(O)(CF)CC1CC1	-46
bromo	O=C(CBr)CC1CC1	COC(O)(CBr)CC1CC1	-45
ethynyl	C#CCC(=O)CC1CC1	C#CCC(O)(CC1CC1)OC	-44
propynyl	CC#CCC(=O)CC1CC1	CC#CCC(O)(CC1CC1)OC	-43
hydroperoxy	O=C(COO)CC1CC1	COC(O)(COO)CC1CC1	-43
acetamido	CC(=O)NCC(=O)CC1CC1	COC(O)(CNC(C)=O)CC1CC1	-43
trifluoromethyl	O=C(CC1CC1)CC(F)(F)F	COC(O)(CC1CC1)CC(F)(F)F	-42
H	(2-oxopropyl)cyclopropane (CC(=O)CC1CC1)	COC(C)(O)CC1CC1	-42
dimethoxyphosphoryl	COP(=O)(CC(=O)CC1CC1)OC	COC(O)(CC1CC1)CP(=O)(OC)OC	-41
phenyl	O=C(Cc1ccccc1)CC1CC1	COC(O)(Cc1ccccc1)CC1CC1	-41
methyl	CCC(=O)CC1CC1	CCC(O)(CC1CC1)OC	-40
hydroxy	O=C(CO)CC1CC1	COC(O)(CO)CC1CC1	-37
benzyl	O=C(CCc1ccccc1)CC1CC1	COC(O)(CCc1ccccc1)CC1CC1	-34

Bond dissociation enthalpy

substituent	molecule	product	bond dissociation enthalpy (kJ/mol)
methoxy	COc1cccc2cc(OC(C)=O)[nH]c12	COc1c[c]cc2cc(OC(C)=O)[nH]c12 + [H]	472
amino	CC(=O)Oc1cc2cccc(N)c2[nH]1	CC(=O)Oc1cc2c[c]cc(N)c2[nH]1 + [H]	472
cyclopropyl	CC(=O)Oc1cc2cccc(C3CC3)c2[nH]1	CC(=O)Oc1cc2c[c]cc(C3CC3)c2[nH]1 + [H]	472
ethyl	CCc1cccc2cc(OC(C)=O)[nH]c12	CCc1c[c]cc2cc(OC(C)=O)[nH]c12 + [H]	472
isopropyl	CC(=O)Oc1cc2cccc(C(C)C)c2[nH]1	CC(=O)Oc1cc2c[c]cc(C(C)C)c2[nH]1 + [H]	472
methyl	CC(=O)Oc1cc2cccc(C)c2[nH]1	CC(=O)Oc1cc2c[c]cc(C)c2[nH]1 + [H]	472
aminomethyl	CC(=O)Oc1cc2cccc(CN)c2[nH]1	CC(=O)Oc1cc2c[c]cc(CN)c2[nH]1 + [H]	472
mercapto	CC(=O)Oc1cc2cccc(S)c2[nH]1	CC(=O)Oc1cc2c[c]cc(S)c2[nH]1 + [H]	473
hydroxymethyl	CC(=O)Oc1cc2cccc(CO)c2[nH]1	CC(=O)Oc1cc2c[c]cc(CO)c2[nH]1 + [H]	473
bromo	CC(=O)Oc1cc2cccc(Br)c2[nH]1	CC(=O)Oc1cc2c[c]cc(Br)c2[nH]1 + [H]	473
chloro	CC(=O)Oc1cc2cccc(Cl)c2[nH]1	CC(=O)Oc1cc2c[c]cc(Cl)c2[nH]1 + [H]	473
ethynyl	C#Cc1cccc2cc(OC(C)=O)[nH]c12	C#Cc1c[c]cc2cc(OC(C)=O)[nH]c12 + [H]	473
carbamoyl	CC(=O)Oc1cc2cccc(C(N)=O)c2[nH]1	CC(=O)Oc1cc2c[c]cc(C(N)=O)c2[nH]1 + [H]	474
acetyl	CC(=O)Oc1cc2cccc(C(C)=O)c2[nH]1	CC(=O)Oc1cc2c[c]cc(C(C)=O)c2[nH]1 + [H]	474
acetamido	CC(=O)Nc1cccc2cc(OC(C)=O)[nH]c12	CC(=O)Nc1c[c]cc2cc(OC(C)=O)[nH]c12 + [H]	474
acetoxy	CC(=O)Oc1cc2cccc(OC(C)=O)c2[nH]1	CC(=O)Oc1cc2c[c]cc(OC(C)=O)c2[nH]1 + [H]	474
carboxy	CC(=O)Oc1cc2cccc(C(=O)O)c2[nH]1	CC(=O)Oc1cc2c[c]cc(C(=O)O)c2[nH]1 + [H]	474
trifluoromethyl	CC(=O)Oc1cc2cccc(C(F)(F)F)c2[nH]1	CC(=O)Oc1cc2c[c]cc(C(F)(F)F)c2[nH]1 + [H]	475
cyano	CC(=O)Oc1cc2cccc(C#N)c2[nH]1	CC(=O)Oc1cc2c[c]cc(C#N)c2[nH]1 + [H]	475
nitro	CC(=O)Oc1cc2cccc([N+](=O)[O-])c2[nH]1	CC(=O)Oc1cc2c[c]cc([N+](=O)[O-])c2[nH]1 + [H]	476